Proton affinities, computed (gas phase, 298.15 K, from a machine-learned potential, ±0.03 eV)

O=P(O)(O)Oc1cccc(-c2ccccc2)c1

ion formed	atom	proton affinity (eV)
OP(O)(=[OH+])Oc1cccc(-c2ccccc2)c1	O	8.900
O=P(O)(O)[OH+]c1cccc(-c2ccccc2)c1	O	7.718
O=P(O)([OH2+])Oc1cccc(-c2ccccc2)c1	O	7.536

O=P(O)(O)Oc1cccc(-c2cccs2)c1

ion formed	atom	proton affinity (eV)
OP(O)(=[OH+])Oc1cccc(-c2cccs2)c1	O	8.902
O=P(O)(O)[OH+]c1cccc(-c2cccs2)c1	O	7.695
O=P(O)([OH2+])Oc1cccc(-c2cccs2)c1	O	7.529

O=P(O)(O)Oc1cccc(C(F)(F)F)c1

ion formed	atom	proton affinity (eV)
OP(O)(=[OH+])Oc1cccc(C(F)(F)F)c1	O	8.664
O=P(O)(O)[OH+]c1cccc(C(F)(F)F)c1	O	7.390
O=P(O)([OH2+])Oc1cccc(C(F)(F)F)c1	O	7.186

O=P(O)(O)Oc1cccc(C2CCC2)c1

ion formed	atom	proton affinity (eV)
OP(O)(=[OH+])Oc1cccc(C2CCC2)c1	O	8.946
O=P(O)(O)[OH+]c1cccc(C2CCC2)c1	O	7.749
O=P(O)([OH2+])Oc1cccc(C2CCC2)c1	O	7.461